# Tautomeric equilibria, computed (gas phase, 298.15 K, machine-learned potential, ±0.5 kcal/mol)

| tautomer A | tautomer B | ΔH (A to B) (kcal/mol) | ΔG (A to B) (kcal/mol) | B at equilibrium (%) |
| --- | --- | --- | --- | --- |
| N#CCC(=O)OC(=O)CB(O)O | N#CC=C(O)OC(=O)CB(O)O | 10.3 | 11.0 | <1 |
| N#CCC(=O)OC(=O)CB(O)O | N#CC=C(O)OC(O)=CB(O)O | 27.8 | 28.9 | <1 |
| N#CCC(=O)OC(=O)CB(O)O | N#CCC(=O)OC(O)=CB(O)O | 12.6 | 12.9 | <1 |
| N#CCC(=O)OC(=O)CCN | N#CC=C(O)OC(=O)CCN | 11.0 | 11.3 | <1 |
| N#CCC(=O)OC(=O)CCN | N#CC=C(O)OC(O)=CCN | 29.8 | 30.5 | <1 |
| N#CCC(=O)OC(=O)CCN | N#CCC(=O)OC(O)=CCN | 14.8 | 15.1 | <1 |
| N#CCC(=O)OC(=O)CO | N#CC=C(O)OC(O)C=O | 22.4 | 22.6 | <1 |
| N#CCC(=O)OC(=O)CO | N#CC=C(O)OC(=O)CO | 10.2 | 9.7 | <1 |
| N#CCC(=O)OC(=O)CO | N#CCC(=O)OC(O)=CO | 14.7 | 14.6 | <1 |
| N#CCC(=O)OC(=O)CO | N#CCC(=O)OC(O)C=O | 6.3 | 6.1 | <1 |
| N#CCC(=O)OC(=O)Cc1cccs1 | N#CC=C(O)OC(O)=Cc1cccs1 | 33.1 | 33.0 | <1 |
| N#CCC(=O)OC(=O)Cc1cccs1 | N#CCC(=O)OC(O)=Cc1cccs1 | 15.6 | 15.3 | <1 |
| N#CCC(=O)OC(=O)Cc1cccs1 | N#CC=C(O)OC(=O)Cc1cccs1 | 11.0 | 11.2 | <1 |